# Weakest bonds of unstable molecules, computed (isolated molecules, 298.15 K, ±0.02 eV)

molecule                      weakest bond  bond dissociation enthalpy (eV)
O=[N+]([O-])c1ccc(C=CCOO)cc1  O-O           1.917
CC#CCC(=O)OO[N+](=O)[O-]      N-O           1.225
CCCOO                         O-O           1.907
O=Cc1ccc(OO)cc1               O-O           1.034
CC(CCC(=O)O)C(=O)OO           O-O           2.014